# Bonds broken and formed, calculated (isolated molecules, 298.15 K, bond dissociation enthalpies in kcal/mol, machine-learned potential, ±0.5 kcal/mol)

NCc1ccc(C(F)(F)F)o1 + hydrogen bromide (Br) → NBr + Cc1ccc(C(F)(F)F)o1; broken N-C in NCc1ccc(C(F)(F)F)o1 70.8, Br-H in hydrogen bromide (Br) 87.2; formed N-Br in NBr 52.1, C-H in Cc1ccc(C(F)(F)F)o1 87.8; ΔH 158.0 - 139.9 = 18.1 kcal/mol

N#CC(O)(CCCl)C(=O)O + chloromethane (CCl) → methane (C) + N#CC(O)(C(=O)O)C(Cl)CCl; broken H-C in N#CC(O)(CCCl)C(=O)O 100.1, C-Cl in chloromethane (CCl) 83.6; formed H-C in methane (C) 104.7, C-Cl in N#CC(O)(C(=O)O)C(Cl)CCl 80.0; ΔH 183.7 - 184.7 = -1.0 kcal/mol